**Geometry of c1cncc(O[C@H]2CC[C@H]3CCCC[C@@H]3C2)c1, C15H21NO (computed, gas phase, Å, at the energy minimum)**

Rotational constants (GHz): 1.504, 0.197, 0.183

38
c1cncc(O[C@H]2CC[C@H]3CCCC[C@@H]3C2)c1
C -1.9531 0.7307 2.8822
C -3.1499 -1.3327 3.0968
C -0.6879 -0.3810 0.5787
C 2.5694 0.9912 -1.8105
H -4.1148 0.6333 5.4895
H 3.2635 1.2445 -3.8387
H 1.5036 1.5958 0.8858
C 1.3105 0.6220 -1.0314
H 2.9389 1.9617 -1.4704
H -2.4801 2.1552 4.4036
H -0.2455 0.0231 -3.2682
H -0.6884 -2.1122 -0.6522
H 3.3477 0.2580 -1.5716
C -3.5627 0.3187 4.6145
C -2.2126 -0.5501 2.4103
H -3.3534 -2.3328 2.7349
C 0.6751 -0.3716 1.2432
H 1.0661 -1.3909 1.2156
H -1.0555 0.6442 0.4710
C 2.3383 0.9984 -3.3159
H -1.2344 1.3799 2.4066
H 1.6145 -0.3394 -4.8538
H 1.6133 1.7780 -3.5683
H 0.5549 1.3927 -1.2321
H 0.1519 -1.6844 -3.3460
O -1.6505 -1.1309 1.3212
C -0.5908 -1.0346 -0.7928
N -3.8121 -0.9203 4.1693
H 2.5631 -1.1199 -3.6001
C 0.7304 -0.7107 -1.5123
C -2.6515 1.1647 4.0069
H 0.6026 -0.0883 2.2928
H -1.4372 -0.7148 -1.4039
H 2.6365 0.2867 0.6390
C 0.5307 -0.7110 -3.0257
C 1.8047 -0.3521 -3.7798
H 1.4662 -1.4871 -1.2685
C 1.5984 0.5861 0.4802